Acidities of O=C(CCl)c1cccc([N+](=O)[O-])c1 (computed, isolated molecules, 298.15 K, ±0.6 kcal/mol):

{"ion_formed": "O=C([CH-]Cl)c1cccc([N+](=O)[O-])c1", "atom": "C", "deprotonation_enthalpy_kcal_per_mol": 341.2}